**Bonds broken and formed, calculated (gas phase, 298.15 K, bond dissociation enthalpies in kJ/mol, ±2 kJ/mol)**

NCCC(O)CCc1ccccc1 + Cl → NCCC(O)(Cl)CCc1ccccc1 + [H][H]
Broken: C-H in NCCC(O)CCc1ccccc1 391, Cl-H in Cl 431
Formed: C-Cl in NCCC(O)(Cl)CCc1ccccc1 342, H-H in [H][H] 435
ΔH = 822 - 777 = 45 kJ/mol

CC(=O)OCC=Cc1cccc(C2CC2)c1 + BrBr → BrCC=Cc1cccc(C2CC2)c1 + CC(=O)OBr
Broken: C-O in CC(=O)OCC=Cc1cccc(C2CC2)c1 293, Br-Br in BrBr 192
Formed: C-Br in BrCC=Cc1cccc(C2CC2)c1 222, O-Br in CC(=O)OBr 178
ΔH = 485 - 400 = 85 kJ/mol

NC(=O)N1CCCCC1 + ClCl → NC(=O)N1CCCC(Cl)C1 + Cl
Broken: C-H in NC(=O)N1CCCCC1 421, Cl-Cl in ClCl 242
Formed: C-Cl in NC(=O)N1CCCC(Cl)C1 365, H-Cl in Cl 431
ΔH = 663 - 796 = -133 kJ/mol

COC1CC(NC(C)=O)OC1=O + N → COC1CC(N)OC1=O + CC(N)=O
Broken: C-N in COC1CC(NC(C)=O)OC1=O 414, N-H in N 449
Formed: C-N in COC1CC(N)OC1=O 388, N-H in CC(N)=O 467
ΔH = 863 - 855 = 8 kJ/mol

O=C(O)c1cc(O)nc(C(=O)O)n1 + [H][H] → O + O=C(O)c1ccnc(C(=O)O)n1
Broken: O-C in O=C(O)c1cc(O)nc(C(=O)O)n1 492, H-H in [H][H] 435
Formed: O-H in O 496, C-H in O=C(O)c1ccnc(C(=O)O)n1 458
ΔH = 927 - 954 = -27 kJ/mol

CCc1cc([N+](=O)[O-])ccn1 + Br → CCc1cc([N+](=O)[O-])c(Br)cn1 + [H][H]
Broken: C-H in CCc1cc([N+](=O)[O-])ccn1 488, Br-H in Br 365
Formed: C-Br in CCc1cc([N+](=O)[O-])c(Br)cn1 330, H-H in [H][H] 435
ΔH = 853 - 765 = 88 kJ/mol